Vibrations, computed (gas phase, harmonic)

CCC(O)(O)CS(C)(=O)=O, C5H12O4S

Frequencies (harmonic, cm-1): 67, 88, 137, 150, 196, 233, 242, 256, 285, 314, 331, 352, 378, 432, 472, 513, 528, 636, 665, 718, 790, 799, 813, 887, 981, 987, 988, 1021, 1029, 1100, 1125, 1169, 1183, 1239, 1287, 1331, 1348, 1354, 1364, 1388, 1419, 1432, 1457, 1471, 1479, 1486, 1512, 1520, 3046, 3053, 3067, 3078, 3098, 3118, 3141, 3143, 3169, 3199, 3665, 3824
Zero-point energy: 476 kJ/mol
Entropy at 298.15 K (vibrations below 60 cm^-1 counted as 60): 435.8 J/(mol K)
Rotational constants (GHz): 2.505, 0.678, 0.666

C=C(/C=C\C(C)(C)C)c1ccc(F)cc1, C14H17F

Frequencies (harmonic, cm-1): 16, 27, 46, 93, 132, 145, 224, 227, 263, 267, 281, 296, 324, 360, 365, 395, 410, 425, 443, 453, 512, 536, 598, 642, 676, 683, 722, 754, 794, 812, 831, 850, 861, 894, 917, 945, 952, 961, 964, 976, 982, 1006, 1033, 1052, 1061, 1112, 1122, 1178, 1227, 1244, 1253, 1266, 1295, 1319, 1328, 1334, 1396, 1403, 1420, 1432, 1439, 1458, 1485, 1489, 1491, 1507, 1511, 1524, 1550, 1632, 1655, 1665, 1698, 3023, 3026, 3035, 3099, 3100, 3104, 3107, 3109, 3111, 3132, 3146, 3149, 3189, 3194, 3215, 3216, 3240
Zero-point energy: 711 kJ/mol
Entropy at 298.15 K (vibrations below 60 cm^-1 counted as 60): 505.9 J/(mol K)
Rotational constants (GHz): 1.380, 0.278, 0.253

CC(=O)[C@@]1(C(=O)O)CC[C@@H](/C=N/O)C1, C9H13NO4

Frequencies (harmonic, cm-1): 27, 42, 63, 72, 111, 118, 149, 165, 208, 222, 283, 308, 319, 386, 403, 420, 440, 466, 491, 562, 606, 616, 646, 664, 736, 766, 842, 856, 911, 945, 949, 965, 994, 1007, 1022, 1055, 1084, 1107, 1123, 1158, 1180, 1224, 1242, 1248, 1274, 1287, 1301, 1316, 1348, 1354, 1370, 1380, 1395, 1452, 1476, 1483, 1487, 1489, 1506, 1705, 1775, 1816, 3036, 3045, 3047, 3057, 3068, 3100, 3115, 3119, 3130, 3141, 3165, 3770, 3844
Zero-point energy: 574 kJ/mol
Entropy at 298.15 K (vibrations below 60 cm^-1 counted as 60): 504.3 J/(mol K)
Rotational constants (GHz): 1.203, 0.375, 0.349